Conformers (computed, isolated molecules, atoms numbered as in the SMILES, hydrogens last, ±0.1 kcal/mol)

CP(C)C1=C[C@@H]1C(F)(F)F:

| conformer | shape | relative energy (kcal/mol) |
| --- | --- | --- |
| 1 | C1-P2-C4-C5 137°; C5-C6-C7-F8 90° | 0.00 |
| 2 | C1-P2-C4-C5 -37°; C5-C6-C7-F8 -147° | 1.03 |

CP(C)C1=C[C@@H]1N:

| conformer | shape | relative energy (kcal/mol) |
| --- | --- | --- |
| 1 | C1-P2-C4-C5 -32°; C5-C6-N7-H16 -156° | 0.00 |
| 2 | C1-P2-C4-C5 134°; C5-C6-N7-H16 -20° | 0.21 |
| 3 | C1-P2-C4-C5 137°; C5-C6-N7-H16 -34° | 0.22 |
| 4 | C1-P2-C4-C5 134°; C5-C6-N7-H16 -160° | 0.44 |

CP(C)C1=C[C@@H]1c1ccc(C(F)(F)F)cc1:

| conformer | shape | relative energy (kcal/mol) |
| --- | --- | --- |
| 1 | C1-P2-C4-C5 35°; C5-C6-C7-C8 -20°; C9-C10-C11-F12 -169° | 0.00 |
| 2 | C1-P2-C4-C5 137°; C5-C6-C7-C8 164°; C9-C10-C11-F12 2° | 0.01 |
| 3 | C1-P2-C4-C5 137°; C5-C6-C7-C8 163°; C9-C10-C11-F12 154° | 0.01 |
| 4 | C1-P2-C4-C5 -35°; C5-C6-C7-C8 -29°; C9-C10-C11-F12 87° | 0.41 |